Calculated bond dissociation enthalpies (isolated molecules, 298.15 K, ±0.5 kcal/mol):

CSC=CCC(F)F

bond,radicals formed,bond dissociation enthalpy (kcal/mol)
C-F,CSC=CC[CH]F + [F] (fluorine atom),121.9
C-H,CSC=[C]CC(F)F + [H] (hydrogen atom),109.5
C-C,[CH]=CSC + [CH2]C(F)F,104.0
C-H,CS[C]=CCC(F)F + [H] (hydrogen atom),103.6
C-H,CSC=CC[C](F)F + [H] (hydrogen atom),102.1
C-H,[CH2]SC=CCC(F)F + [H] (hydrogen atom),94.3
C-S,C[S] + [CH]=CCC(F)F,85.7
C-H,CSC=C[CH]C(F)F + [H] (hydrogen atom),84.4
C-C,[CH2]C=CSC + F[CH]F,78.4
C-S,[CH3] (methyl radical) + FC(F)CC=C[S],67.5

CC(C)C1CCC(C(N)=O)CC1

bond,radicals formed,bond dissociation enthalpy (kcal/mol)
N-H,CC(C)C1CCC(C([NH])=O)CC1 + [H] (hydrogen atom),112.0
C-H,[CH2]C(C)C1CCC(C(N)=O)CC1 + [H] (hydrogen atom),101.2
C-H,CC(C)C1C[CH]C(C(N)=O)CC1 + [H] (hydrogen atom),98.9
C-H,CC(C)C1[CH]CC(C(N)=O)CC1 + [H] (hydrogen atom),98.5
C-N,CC(C)C1CCC([C]=O)CC1 + [NH2] (amino radical),98.2
C-H,CC(C)[C]1CCC(C(N)=O)CC1 + [H] (hydrogen atom),97.1
C-H,C[C](C)C1CCC(C(N)=O)CC1 + [H] (hydrogen atom),96.4
C-H,CC(C)C1CC[C](C(N)=O)CC1 + [H] (hydrogen atom),92.6
C-C,[CH3] (methyl radical) + C[CH]C1CCC(C(N)=O)CC1,86.9
C-C,CC(C)C1CC[CH]CC1 + N[C]=O,86.5
C-C,C[CH]C (isopropyl radical) + NC(=O)C1CC[CH]CC1,85.8

CC(CC1CC1)CC1CC1

bond,radicals formed,bond dissociation enthalpy (kcal/mol)
C-H,CC(CC1[CH]C1)CC1CC1 + [H] (hydrogen atom),108.7
C-H,CC(C[C]1CC1)CC1CC1 + [H] (hydrogen atom),105.4
C-H,[CH2]C(CC1CC1)CC1CC1 + [H] (hydrogen atom),101.4
C-C,[CH2]C(C)CC1CC1 + [CH]1CC1,98.2
C-H,CC([CH]C1CC1)CC1CC1 + [H] (hydrogen atom),97.1
C-H,C[C](CC1CC1)CC1CC1 + [H] (hydrogen atom),97.1
C-C,[CH3] (methyl radical) + [CH](CC1CC1)CC1CC1,88.3
C-C,C[CH]CC1CC1 + [CH2]C1CC1,84.6

Clc1ccc(CSCC2CC2)cc1

bond,radicals formed,bond dissociation enthalpy (kcal/mol)
C-H,Clc1[c]cc(CSCC2CC2)cc1 + [H] (hydrogen atom),114.2
C-H,Clc1c[c]c(CSCC2CC2)cc1 + [H] (hydrogen atom),113.2
C-H,Clc1ccc(CSCC2[CH]C2)cc1 + [H] (hydrogen atom),108.3
C-H,Clc1ccc(CSC[C]2CC2)cc1 + [H] (hydrogen atom),106.4
C-C,Clc1cc[c]cc1 + [CH2]SCC1CC1,97.2
C-Cl,[Cl] (chlorine atom) + [c]1ccc(CSCC2CC2)cc1,97.2
C-H,Clc1ccc(CS[CH]C2CC2)cc1 + [H] (hydrogen atom),93.3
C-C,[CH2]SCc1ccc(Cl)cc1 + [CH]1CC1,92.3
C-H,Clc1ccc([CH]SCC2CC2)cc1 + [H] (hydrogen atom),84.2
C-S,[S]Cc1ccc(Cl)cc1 + [CH2]C1CC1,73.2
C-S,[CH2]c1ccc(Cl)cc1 + [S]CC1CC1,62.5